**Enthalpies of isomers, computed (isolated molecules, 298.15 K)**

C8H15O6P (±0.2 kcal/mol)

isomer	ΔH relative to the lowest isomer listed (kcal/mol)
COP(=O)(OC)[C@H]1C[C@H](OC(C)=O)CO1	0.0
COP(=O)(OC)[C@H]1C[C@@H](OC(C)=O)CO1	1.5

C8H6N4O2 (±0.6 kcal/mol)

isomer	ΔH relative to the lowest isomer listed (kcal/mol)
NC(=O)Oc1ccnc2cncnc12	0.0
O=C(Nc1ncon1)c1cccnc1	36.5
COc1cc(C=O)nc2ncnnc12	55.8

C7H12F3NO2 (±0.6 kcal/mol)

isomer	ΔH relative to the lowest isomer listed (kcal/mol)
C[C@H](CC(F)(F)F)OC(=O)CCN	0.0
CCC/C(=N\COC(F)(F)F)OC	24.4
COCC/N=C(\CC(F)(F)F)OC	36.3